# Computed bond dissociation enthalpies of c1cc2c(nn1)CCCO2 (isolated molecules, 298.15 K, ±2 kJ/mol)

bond: radicals formed | bond dissociation enthalpy (kJ/mol)
- C-H: [CH]1CCOc2ccnnc21 + [H] (hydrogen atom) | 370.2
- C-H: [CH]1CCc2nnccc2O1 + [H] (hydrogen atom) | 402.6
- C-H: [CH]1COc2ccnnc2C1 + [H] (hydrogen atom) | 419.6
- C-H: [c]1cc2c(nn1)CCCO2 + [H] (hydrogen atom) | 456.8
- C-H: [c]1cnnc2c1OCCC2 + [H] (hydrogen atom) | 474.9